# Enthalpies of isomers of C14H13N (calculated, isolated molecules, 298.15 K, ±0.2 kcal/mol)

isomer: enthalpy above the lowest of these (kcal/mol)
Nc1ccccc1/C=C/c1ccccc1: 0.0
Nc1ccccc1/C=C\c1ccccc1: 1.8